**Conformers of CC(=O)N[C@@H](Br)CCO (computed, isolated molecules, atoms numbered as in the SMILES, hydrogens last, from a machine-learned potential, ±0.4 kJ/mol)**

conformer,shape,relative energy (kJ/mol)
1,C1-C2-N4-C5 -173°; C2-N4-C5-Br6 81°; N4-C5-C7-C8 -64°; C5-C7-C8-O9 62°; C7-C8-O9-H19 -175°; hydrogen bond N4-H···O9 2.05 Å,0.0
2,C1-C2-N4-C5 -176°; C2-N4-C5-Br6 138°; N4-C5-C7-C8 62°; C5-C7-C8-O9 58°; C7-C8-O9-H19 -81°; hydrogen bond O9-H···O3 1.95 Å,0.1
3,C1-C2-N4-C5 -175°; C2-N4-C5-Br6 83°; N4-C5-C7-C8 -58°; C5-C7-C8-O9 64°; C7-C8-O9-H19 75°; hydrogen bond N4-H···O9 2.08 Å,3.5
4,C1-C2-N4-C5 11°; C2-N4-C5-Br6 76°; N4-C5-C7-C8 -64°; C5-C7-C8-O9 63°; C7-C8-O9-H19 -173°; hydrogen bond N4-H···O9 2.05 Å,8.3
5,C1-C2-N4-C5 170°; C2-N4-C5-Br6 -74°; N4-C5-C7-C8 55°; C5-C7-C8-O9 56°; C7-C8-O9-H19 73°,18.4